Proton affinities of COc1cnc(CN)c(C=NO)c1, calculated (isolated molecules, 298.15 K, ±2 kJ/mol)

ion formed: atom | proton affinity (kJ/mol)
COc1c[nH+]c(CN)c(C=NO)c1: N | 991.5
COc1cnc(C[NH3+])c(C=NO)c1: N | 974.5
C[OH+]c1cnc(CN)c(C=NO)c1: O | 771.1